## Vibrations, calculated (gas phase, harmonic)

### C=CCNS(=O)(=O)CBr, C4H8BrNO2S

Harmonic vibrations (cm^-1): 30, 68, 86, 116, 145, 184, 268, 296, 348, 384, 476, 505, 541, 601, 661, 684, 776, 839, 891, 944, 956, 1009, 1024, 1101, 1113, 1169, 1187, 1234, 1273, 1316, 1364, 1404, 1434, 1459, 1468, 1510, 1698, 3014, 3103, 3107, 3145, 3175, 3188, 3241, 3566
Zero-point energy: 80.2 kcal/mol
Entropy at 298.15 K (vibrations below 60 cm^-1 counted as 60): 432.7 J/(mol K)
Rotational constants (GHz): 1.138, 0.674, 0.474

### CC(=O)NC(F)(F)c1ccc(Br)[nH]1, C7H7BrF2N2O

Harmonic vibrations (cm^-1): 30, 43, 59, 95, 116, 127, 192, 204, 261, 301, 345, 368, 406, 415, 438, 519, 554, 607, 620, 642, 675, 714, 769, 794, 864, 938, 963, 988, 1023, 1053, 1062, 1098, 1143, 1161, 1203, 1268, 1284, 1349, 1408, 1439, 1472, 1477, 1482, 1497, 1544, 1609, 1760, 3061, 3141, 3164, 3265, 3278, 3560, 3645
Zero-point energy: 87.9 kcal/mol
Entropy at 298.15 K (vibrations below 60 cm^-1 counted as 60): 481.6 J/(mol K)
Rotational constants (GHz): 0.995, 0.318, 0.261

### COC[N@]1C[C@@H]1[C@H]1CO1, C6H11NO2

Harmonic vibrations (cm^-1): 32, 78, 96, 160, 216, 232, 256, 324, 362, 432, 509, 618, 784, 812, 851, 898, 938, 983, 992, 1064, 1093, 1114, 1128, 1134, 1144, 1159, 1169, 1174, 1193, 1227, 1236, 1292, 1307, 1334, 1361, 1428, 1478, 1484, 1502, 1512, 1516, 1526, 1538, 2997, 3003, 3044, 3057, 3109, 3130, 3142, 3146, 3188, 3204, 3225
Zero-point energy: 107.1 kcal/mol
Entropy at 298.15 K (vibrations below 60 cm^-1 counted as 60): 400.9 J/(mol K)
Rotational constants (GHz): 2.395, 1.260, 0.958

### C=C(C)[C@H]1CC[C@H](C(C)(C)C)C1, C12H22

Harmonic vibrations (cm^-1): 17, 58, 97, 134, 170, 192, 223, 238, 256, 269, 286, 308, 330, 361, 377, 383, 443, 478, 504, 539, 558, 582, 725, 745, 825, 857, 883, 910, 929, 947, 948, 956, 960, 977, 996, 1016, 1024, 1028, 1040, 1042, 1071, 1122, 1132, 1159, 1193, 1242, 1251, 1267, 1278, 1288, 1297, 1326, 1329, 1331, 1349, 1382, 1400, 1402, 1403, 1418, 1429, 1450, 1484, 1489, 1490, 1492, 1496, 1499, 1502, 1511, 1514, 1518, 1524, 1701, 2984, 3006, 3022, 3025, 3027, 3032, 3033, 3042, 3049, 3087, 3095, 3096, 3097, 3099, 3102, 3103, 3107, 3108, 3113, 3125, 3148, 3236
Zero-point energy: 197.4 kcal/mol
Entropy at 298.15 K (vibrations below 60 cm^-1 counted as 60): 475.1 J/(mol K)
Rotational constants (GHz): 1.806, 0.506, 0.449

### CP(C)C/C=C/C(F)F, C6H11F2P

Harmonic vibrations (cm^-1): 34, 49, 77, 106, 186, 193, 202, 213, 260, 276, 302, 413, 479, 507, 607, 678, 717, 733, 800, 831, 849, 904, 932, 967, 993, 1060, 1081, 1089, 1164, 1197, 1216, 1300, 1317, 1329, 1333, 1372, 1430, 1459, 1466, 1470, 1477, 1481, 1728, 3022, 3025, 3026, 3082, 3102, 3112, 3113, 3128, 3129, 3143, 3176
Zero-point energy: 100.5 kcal/mol
Entropy at 298.15 K (vibrations below 60 cm^-1 counted as 60): 443.7 J/(mol K)
Rotational constants (GHz): 3.368, 0.493, 0.454

### CP(C)C/C=C\C(F)F, C6H11F2P

Harmonic vibrations (cm^-1): 36, 43, 58, 128, 187, 200, 214, 236, 266, 301, 330, 428, 506, 535, 626, 678, 711, 732, 790, 812, 838, 895, 936, 965, 982, 1010, 1078, 1090, 1144, 1203, 1211, 1272, 1317, 1332, 1370, 1373, 1464, 1467, 1468, 1476, 1478, 1483, 1718, 3021, 3025, 3038, 3091, 3111, 3112, 3128, 3129, 3132, 3160, 3188
Zero-point energy: 100.8 kcal/mol
Entropy at 298.15 K (vibrations below 60 cm^-1 counted as 60): 439.6 J/(mol K)
Rotational constants (GHz): 2.559, 0.644, 0.591